**Electron affinities of radicals, computed (isolated molecules, 298.15 K, machine-learned potential, ±2 kJ/mol)**

radical: anion; electron affinity (kJ/mol)
CC(=O)[C]1C=CC=CC=C1: CC(=O)[C-]1C=CC=CC=C1; 143
[CH2]C(=O)OC1C=CC=CC=C1: [CH2-]C(=O)OC1C=CC=CC=C1; 184
[O]CCC1C=CC=C1: [O-]CCC1C=CC=C1; 200
[CH2]C(=O)C1C=CC=CC=C1: [CH2-]C(=O)C1C=CC=CC=C1; 205
[C]#CCC1C=CC=CC=C1: [C-]#CCC1C=CC=CC=C1; 297